## Calculated tautomers (isolated molecules, 298.15 K, ±2 kJ/mol)

tautomer A,tautomer B,ΔH (A to B) (kJ/mol),ΔG (A to B) (kJ/mol)
C=CC1CCC(C(=O)OC)C1,C=CC1CCC(=C(O)OC)C1,110.8,108.0
C=CC1CCC(NC(C)=O)C1,C=CC1CCC(NC(=C)O)C1,102.7,110.3
C=CC1CCC(NC(C)=O)C1,C=CC1CCC(N=C(C)O)C1,52.6,55.5
CC#CC1CCC(C(=O)OC)C1,CC#CC1CCC(=C(O)OC)C1,110.5,107.8
CC(=O)C1CCC(C(C)(C)C)C1,C=C(O)C1CCC(C(C)(C)C)C1,51.0,51.1
CC(=O)C1CCC(C(C)(C)C)C1,CC(O)=C1CCC(C(C)(C)C)C1,37.6,37.1
CC(=O)C1CCC(C=O)C1,CC(=O)C1CCC(=CO)C1,32.9,30.5
CC(=O)C1CCC(C=O)C1,C=C(O)C1CCC(C=O)C1,42.0,47.6
CC(=O)C1CCC(C=O)C1,CC(O)=C1CCC(=CO)C1,74.8,73.5
CC(=O)C1CCC(C=O)C1,C=C(O)C1CCC(=CO)C1,80.3,80.9
CC(=O)C1CCC(Cl)C1,C=C(O)C1CCC(Cl)C1,48.4,50.7
CC(=O)C1CCC(Cl)C1,CC(O)=C1CCC(Cl)C1,39.1,40.1